# Calculated conformers (isolated molecules, atoms numbered as in the SMILES, hydrogens last, machine-learned potential, ±0.004 eV)

## CC(=O)NN(C(=O)O)[Si](C)(C)C

{"conformer": "1", "shape": "C1-C2-N4-N5 163°; C2-N4-N5-C6 -86°; N4-N5-C6-O7 -5°; N5-C6-O8-H17 179°; N4-N5-Si9-C10 -111°", "relative_energy_ev": 0.000}
{"conformer": "2", "shape": "C1-C2-N4-N5 171°; C2-N4-N5-C6 -83°; N4-N5-C6-O7 175°; N5-C6-O8-H17 180°; N4-N5-Si9-C10 -109°", "relative_energy_ev": 0.018}
{"conformer": "3", "shape": "C1-C2-N4-N5 15°; C2-N4-N5-C6 78°; N4-N5-C6-O7 178°; N5-C6-O8-H17 180°; N4-N5-Si9-C10 -114°", "relative_energy_ev": 0.085}
{"conformer": "4", "shape": "C1-C2-N4-N5 18°; C2-N4-N5-C6 75°; N4-N5-C6-O7 -3°; N5-C6-O8-H17 180°; N4-N5-Si9-C10 5°", "relative_energy_ev": 0.107}
{"conformer": "5", "shape": "C1-C2-N4-N5 -168°; C2-N4-N5-C6 -103°; N4-N5-C6-O7 176°; N5-C6-O8-H17 3°; N4-N5-Si9-C10 -109°", "relative_energy_ev": 0.140}

## CC(=O)NN(C(=O)O)c1ccco1

{"conformer": "1", "shape": "C1-C2-N4-N5 -18°; C2-N4-N5-C6 -70°; N4-N5-C6-O7 0°; N5-C6-O8-H18 -179°; N4-N5-C9-C10 95°", "relative_energy_ev": 0.000}
{"conformer": "2", "shape": "C1-C2-N4-N5 -16°; C2-N4-N5-C6 103°; N4-N5-C6-O7 -179°; N5-C6-O8-H18 180°; N4-N5-C9-C10 177°", "relative_energy_ev": 0.024}
{"conformer": "3", "shape": "C1-C2-N4-N5 -169°; C2-N4-N5-C6 -88°; N4-N5-C6-O7 170°; N5-C6-O8-H18 -180°; N4-N5-C9-C10 -161°", "relative_energy_ev": 0.029}
{"conformer": "4", "shape": "C1-C2-N4-N5 -172°; C2-N4-N5-C6 -88°; N4-N5-C6-O7 171°; N5-C6-O8-H18 180°; N4-N5-C9-C10 -165°", "relative_energy_ev": 0.031}
{"conformer": "5", "shape": "C1-C2-N4-N5 -23°; C2-N4-N5-C6 111°; N4-N5-C6-O7 -179°; N5-C6-O8-H18 2°; N4-N5-C9-C10 177°", "relative_energy_ev": 0.042}

## CC(=O)NN(CF)C(=O)O

{"conformer": "1", "shape": "C1-C2-N4-N5 164°; C2-N4-N5-C6 99°; N4-N5-C6-F7 86°; N4-N5-C8-O9 -4°; N5-C8-O10-H17 179°", "relative_energy_ev": 0.000}
{"conformer": "2", "shape": "C1-C2-N4-N5 -167°; C2-N4-N5-C6 -96°; N4-N5-C6-F7 -85°; N4-N5-C8-O9 4°; N5-C8-O10-H17 -179°", "relative_energy_ev": 0.006}
{"conformer": "3", "shape": "C1-C2-N4-N5 -172°; C2-N4-N5-C6 -93°; N4-N5-C6-F7 -83°; N4-N5-C8-O9 -173°; N5-C8-O10-H17 -179°", "relative_energy_ev": 0.015}
{"conformer": "4", "shape": "C1-C2-N4-N5 16°; C2-N4-N5-C6 -121°; N4-N5-C6-F7 -71°; N4-N5-C8-O9 172°; N5-C8-O10-H17 -178°", "relative_energy_ev": 0.047}

## CC(=O)NN(Cl)C(=O)O

{"conformer": "1", "shape": "C1-C2-N4-N5 -172°; C2-N4-N5-Cl6 -82°; N4-N5-C7-O8 27°; N5-C7-O9-H14 -176°", "relative_energy_ev": 0.000}
{"conformer": "2", "shape": "C1-C2-N4-N5 177°; C2-N4-N5-Cl6 -74°; N4-N5-C7-O8 -154°; N5-C7-O9-H14 177°", "relative_energy_ev": 0.001}
{"conformer": "3", "shape": "C1-C2-N4-N5 15°; C2-N4-N5-Cl6 88°; N4-N5-C7-O8 -160°; N5-C7-O9-H14 176°", "relative_energy_ev": 0.017}
{"conformer": "4", "shape": "C1-C2-N4-N5 9°; C2-N4-N5-Cl6 91°; N4-N5-C7-O8 17°; N5-C7-O9-H14 -176°", "relative_energy_ev": 0.019}
{"conformer": "5", "shape": "C1-C2-N4-N5 -21°; C2-N4-N5-Cl6 -84°; N4-N5-C7-O8 158°; N5-C7-O9-H14 8°", "relative_energy_ev": 0.064}

## CC(=O)NN(OC(F)(F)F)C(=O)O

{"conformer": "1", "shape": "C1-C2-N4-N5 -178°; C2-N4-N5-O6 -73°; N4-N5-O6-C7 -109°; N5-O6-C7-F8 59°; N4-N5-C11-O12 35°", "relative_energy_ev": 0.000}
{"conformer": "2", "shape": "C1-C2-N4-N5 176°; C2-N4-N5-O6 -71°; N4-N5-O6-C7 -110°; N5-O6-C7-F8 -61°; N4-N5-C11-O12 -149°", "relative_energy_ev": 0.016}
{"conformer": "3", "shape": "C1-C2-N4-N5 -12°; C2-N4-N5-O6 130°; N4-N5-O6-C7 -107°; N5-O6-C7-F8 64°; N4-N5-C11-O12 23°", "relative_energy_ev": 0.059}
{"conformer": "4", "shape": "C1-C2-N4-N5 -13°; C2-N4-N5-O6 -65°; N4-N5-O6-C7 -104°; N5-O6-C7-F8 59°; N4-N5-C11-O12 24°", "relative_energy_ev": 0.064}
{"conformer": "5", "shape": "C1-C2-N4-N5 -11°; C2-N4-N5-O6 130°; N4-N5-O6-C7 -102°; N5-O6-C7-F8 -178°; N4-N5-C11-O12 31°; hydrogen bond O13-H···O6 1.98 Å", "relative_energy_ev": 0.123}

## CC(=O)ON(C#N)C(=O)O

{"conformer": "1", "shape": "C1-C2-O4-N5 -177°; C2-O4-N5-C6 -81°; O4-N5-C8-O9 10°; N5-C8-O10-H14 -179°", "relative_energy_ev": 0.000}
{"conformer": "2", "shape": "C1-C2-O4-N5 -179°; C2-O4-N5-C6 81°; O4-N5-C8-O9 169°; N5-C8-O10-H14 -179°", "relative_energy_ev": 0.041}
{"conformer": "3", "shape": "C1-C2-O4-N5 -174°; C2-O4-N5-C6 -80°; O4-N5-C8-O9 12°; N5-C8-O10-H14 8°", "relative_energy_ev": 0.148}